Reaction thermochemistry (calculated, gas phase, 298.15 K, ±2 to 5 kJ/mol)

reaction                                                                                                                    type                                           heat of reaction (kJ/mol)  ΔG (kJ/mol)
C=CCC(C)(CC(Cl)Sc1ccc[nH]1)c1cncnn1 + hydrogen chloride, Cl = CC(CCCCl)(CC(Cl)Sc1ccc[nH]1)c1cncnn1                          addition of hydrogen chloride to the C=C bond  -61.1                      -11.6
C=CCN(c1cnns1)c1c(C)cncc1NC + methane, C = propene, C=CC + CNc1cncc(C)c1N(C)c1cnns1                                         exchange of groups with methane                14.9                       5.9
C=CCN1CC(C)NC1SC1(CCCc2ccccc2)CCCC1 + bromine, BrBr = CC1CN(CC(Br)CBr)C(SC2(CCCc3ccccc3)CCCC2)N1                            addition of bromine to the C=C bond            -129.5                     -77.0
C=CCOC(=O)N1CC(N(C)CS(C)(=O)=O)CC1CCO + chlorine, ClCl = C=CCOC(=O)N1CC(N(C)CS(C)(=O)=O)C(Cl)C1CCO + hydrogen chloride, Cl  chlorination of a saturated carbon             -132.8                     -129.2
C=CCOC1CCO1 + hydrogen chloride, Cl = CC(Cl)COC1CCO1                                                                        addition of hydrogen chloride to the C=C bond  -78.7                      -33.8